Conformers (calculated, gas phase, atoms numbered as in the SMILES, hydrogens last, ±0.4 kJ/mol)

**C=CCCBCl**

conformer: shape | relative energy (kJ/mol)
- 1: C1-C2-C3-C4 119°; C2-C3-C4-B5 179°; C3-C4-B5-Cl6 -1° | 0.0
- 2: C1-C2-C3-C4 117°; C2-C3-C4-B5 70°; C3-C4-B5-Cl6 16° | 0.8
- 3: C1-C2-C3-C4 114°; C2-C3-C4-B5 -66°; C3-C4-B5-Cl6 152° | 2.1

**CCO[C@@H]1CCC[C@@H]1[C@@](Cl)(C=O)c1ccc(S(=O)(=O)CC#N)cc1**

- 1: C1-C2-O3-C4 -178°; C2-O3-C4-C5 -80°; C7-C8-C9-Cl10 -178°; C8-C9-C11-O12 65°; C8-C9-C13-C14 -103° | 0.0
- 2: C1-C2-O3-C4 -84°; C2-O3-C4-C5 -84°; C7-C8-C9-Cl10 180°; C8-C9-C11-O12 70°; C8-C9-C13-C14 66° | 2.9
- 3: C1-C2-O3-C4 -172°; C2-O3-C4-C5 -65°; C7-C8-C9-Cl10 68°; C8-C9-C11-O12 148°; C8-C9-C13-C14 90° | 6.8
- 4: C1-C2-O3-C4 -179°; C2-O3-C4-C5 -91°; C7-C8-C9-Cl10 177°; C8-C9-C11-O12 -136°; C8-C9-C13-C14 -115° | 6.8
- 5: C1-C2-O3-C4 -82°; C2-O3-C4-C5 -90°; C7-C8-C9-Cl10 177°; C8-C9-C11-O12 -141°; C8-C9-C13-C14 -164° | 7.6

**CCO[C@@H]1CCC[C@@H]1[C@](Cl)(C=O)c1ccc(S(=O)(=O)CC#N)cc1**

- 1: C1-C2-O3-C4 -176°; C2-O3-C4-C5 -76°; C7-C8-C9-Cl10 -62°; C8-C9-C11-O12 -50°; C8-C9-C13-C14 -114° | 0.0
- 2: C1-C2-O3-C4 -174°; C2-O3-C4-C5 -75°; C7-C8-C9-Cl10 -61°; C8-C9-C11-O12 -51°; C8-C9-C13-C14 65° | 0.1
- 3: C1-C2-O3-C4 179°; C2-O3-C4-C5 -83°; C7-C8-C9-Cl10 175°; C8-C9-C11-O12 -128°; C8-C9-C13-C14 72° | 6.1
- 4: C1-C2-O3-C4 -84°; C2-O3-C4-C5 -82°; C7-C8-C9-Cl10 -49°; C8-C9-C11-O12 -44°; C8-C9-C13-C14 65° | 7.0

**CCO[C@@H]1CCC[C@H]1[C@](Cl)(C=O)c1ccc(S(=O)(=O)CC#N)cc1**

- 1: C1-C2-O3-C4 -177°; C2-O3-C4-C5 -83°; C7-C8-C9-Cl10 54°; C8-C9-C11-O12 -19°; C8-C9-C13-C14 70° | 0.0
- 2: C1-C2-O3-C4 -179°; C2-O3-C4-C5 -84°; C7-C8-C9-Cl10 58°; C8-C9-C11-O12 -19°; C8-C9-C13-C14 -163° | 4.0
- 3: C1-C2-O3-C4 -175°; C2-O3-C4-C5 -74°; C7-C8-C9-Cl10 -63°; C8-C9-C11-O12 -140°; C8-C9-C13-C14 83° | 6.2
- 4: C1-C2-O3-C4 180°; C2-O3-C4-C5 -84°; C7-C8-C9-Cl10 -179°; C8-C9-C11-O12 -2°; C8-C9-C13-C14 96° | 8.3
- 5: C1-C2-O3-C4 90°; C2-O3-C4-C5 -80°; C7-C8-C9-Cl10 -63°; C8-C9-C11-O12 -140°; C8-C9-C13-C14 83° | 13.8

**C=C[C@@H](C#CC)OC(=O)CC(=O)O**

- 1: C1-C2-C3-C4 131°; C2-C3-O7-C8 86°; C3-O7-C8-O9 3°; O7-C8-C10-C11 -176°; C8-C10-C11-O12 177°; hydrogen bond O13-H···O9 1.74 Å | 0.0
- 2: C1-C2-C3-C4 6°; C2-C3-O7-C8 151°; C3-O7-C8-O9 3°; O7-C8-C10-C11 79°; C8-C10-C11-O12 0° | 2.3
- 3: C1-C2-C3-C4 6°; C2-C3-O7-C8 146°; C3-O7-C8-O9 3°; O7-C8-C10-C11 76°; C8-C10-C11-O12 6° | 2.4
- 4: C1-C2-C3-C4 5°; C2-C3-O7-C8 157°; C3-O7-C8-O9 -4°; O7-C8-C10-C11 176°; C8-C10-C11-O12 100° | 3.8
- 5: C1-C2-C3-C4 132°; C2-C3-O7-C8 88°; C3-O7-C8-O9 -1°; O7-C8-C10-C11 -78°; C8-C10-C11-O12 -8° | 4.6

**C#CCOC(=O)[C@@]1(OC)N[C@H](C(=O)NC(C)=O)Cc2ccccc21**

- 1: C2-C3-O4-C5 -78°; C3-O4-C5-O6 -5°; O4-C5-C7-O8 45°; C5-C7-O8-C9 59°; N10-C11-C12-O13 -170°; hydrogen bond N10-H···O6 2.11 Å; hydrogen bond N14-H···N10 2.17 Å | 0.0
- 2: C2-C3-O4-C5 -81°; C3-O4-C5-O6 -2°; O4-C5-C7-O8 61°; C5-C7-O8-C9 179°; N10-C11-C12-O13 158° | 7.1
- 3: C2-C3-O4-C5 -180°; C3-O4-C5-O6 -2°; O4-C5-C7-O8 32°; C5-C7-O8-C9 65°; N10-C11-C12-O13 67°; hydrogen bond N10-H···O6 2.14 Å | 21.8
- 4: C2-C3-O4-C5 -179°; C3-O4-C5-O6 -2°; O4-C5-C7-O8 46°; C5-C7-O8-C9 65°; N10-C11-C12-O13 13° | 23.6
- 5: C2-C3-O4-C5 81°; C3-O4-C5-O6 3°; O4-C5-C7-O8 51°; C5-C7-O8-C9 55°; N10-C11-C12-O13 -22°; hydrogen bond N10-H···O13 2.09 Å | 24.1